Isomers, calculated (gas phase, 298.15 K)

**C6H9NO3 (±0.5 kcal/mol)**

| isomer | ΔH relative to the lowest isomer listed (kcal/mol) |
| --- | --- |
| CC(=O)C(O)(O)CCC#N | 10.5 |
| N#CCC(O)(O)C[C@@H]1CO1 | 37.1 |
| CC(=O)CC(O)(O)CC#N | 7.5 |
| C#CC[C@@](O)(OC)C(N)=O | 42.1 |
| CC[C@@](O)(C#N)OC(C)=O | 6.5 |
| C#CC[C@@](N)(O)CC(=O)O | 30.2 |
| C#CC[C@@](N)(O)OC(C)=O | 31.6 |
| C#CCCC(O)(O)C(N)=O | 30.7 |
| C#CCC(O)(O)CC(N)=O | 28.0 |
| C#C[C@@](N)(O)CCC(=O)O | 35.9 |
| C[C@@](O)(C#N)CCC(=O)O | 0.0 |
| C#CCC[C@@](N)(O)C(=O)O | 33.9 |

**C7H11F3O2 (±0.2 kcal/mol)**

| isomer | ΔH relative to the lowest isomer listed (kcal/mol) |
| --- | --- |
| O[C@H](CC1CC1)[C@H](O)C(F)(F)F | 0.0 |
| O[C@@H](CC1CC1)[C@H](O)C(F)(F)F | 1.7 |

**C7H12O2S (±0.2 kcal/mol)**

| isomer | ΔH relative to the lowest isomer listed (kcal/mol) |
| --- | --- |
| COC(=O)[C@@H]1CC[C@@H]1SC | 0.2 |
| COC(=O)[C@@H]1CC[C@H]1SC | 0.0 |

**C4H8N2 (±0.16 kcal/mol)**

| isomer | ΔH relative to the lowest isomer listed (kcal/mol) |
| --- | --- |
| N/N=C\C1CC1 | 0.7 |
| N/N=C/C1CC1 | 0.0 |

**C6H5ClN2O (±0.5 kcal/mol)**

| isomer | ΔH relative to the lowest isomer listed (kcal/mol) |
| --- | --- |
| CC(=O)c1ccnc(Cl)n1 | 10.7 |
| CC(=O)c1ccc(Cl)nn1 | 32.5 |
| NC(=O)c1ccncc1Cl | 0.0 |
| O/N=C/c1cc(Cl)ccn1 | 45.0 |
| CC(=O)c1cnc(Cl)nc1 | 12.7 |

**C10H15NO2 (±0.6 kcal/mol)**

| isomer | ΔH relative to the lowest isomer listed (kcal/mol) |
| --- | --- |
| CC(C)CC(=O)NCc1ccco1 | 0.0 |
| COC/C=C/C=C/C=C/NC(C)=O | 30.6 |
| CN(C)COc1cccc(CO)c1 | 19.9 |

**C4H6FNO2 (±0.18 kcal/mol)**

| isomer | ΔH relative to the lowest isomer listed (kcal/mol) |
| --- | --- |
| O=C/C(CCF)=N\O | 3.5 |
| O=C/C(CCF)=N/O | 0.0 |

**C13H25NO3 (±0.3 kcal/mol)**

| isomer | ΔH relative to the lowest isomer listed (kcal/mol) |
| --- | --- |
| CC[C@@H](C)[C@]1(NC(C)=O)COCCC[C@@H]1CO | 1.1 |
| CC[C@@H](C)[C@]1(NC(C)=O)COCCC[C@H]1CO | 0.9 |
| CC[C@@H](C)[C@@]1(NC(C)=O)COCCC[C@H]1CO | 2.9 |
| CC[C@@H](C)[C@@]1(NC(C)=O)COCCC[C@@H]1CO | 0.0 |